# Acidities, calculated (gas phase, 298.15 K, from a machine-learned potential, ±0.6 kcal/mol)

## O=C(O)C(=O)Cc1ccc(F)cc1

ion formed: atom, deprotonation enthalpy (kcal/mol)
O=C(O)C(=O)[CH-]c1ccc(F)cc1: C, 324.6
O=C([O-])C(=O)Cc1ccc(F)cc1: O, 330.8

## O=C(O)C(=O)Cc1ccc([N+](=O)[O-])cc1

O=C(O)C(=O)[CH-]c1ccc([N+](=O)[O-])cc1: C, 313.9
O=C([O-])C(=O)Cc1ccc([N+](=O)[O-])cc1: O, 325.2

## O=C(O)CB(O)O

O=C([O-])CB(O)O: O, 334.5
O=C(O)[CH-]B(O)O: C, 351.4
O=C(O)CB([O-])O: O, 353.6